# Reaction thermochemistry, calculated (isolated molecules, 298.15 K, machine-learned potential, ±0.03 eV)

reaction: type | ΔH (eV) | ΔG (eV) | log10 K
- CSc1nc2ccccc2[nH]1 + chlorine (ClCl) = CSc1nc2c(Cl)cccc2[nH]1 + hydrogen chloride (Cl): chlorination of the aromatic ring | -1.239 | -1.216 | 20.6
- Cc1ccc2nc(C#N)[nH]c2c1 + water (O) = Cc1ccc2nc(C(N)=O)[nH]c2c1: addition of water to the C≡N bond | -1.207 | -0.712 | 12.0
- Cc1ccc2nc(C(=O)O)[nH]c2c1 + chlorine (ClCl) = Cc1cc2[nH]c(C(=O)O)nc2cc1Cl + hydrogen chloride (Cl): chlorination of the aromatic ring | -1.255 | -1.208 | 20.4